A distorted molecule, calculated positions (Å), relaxed positions (Å), forces (kcal/mol/Å, ±0.2) and work on the way back, half of force times distance (kcal/mol). Atoms in the order of the SMILES, hydrogens last

C#CC(=C)CO/C=C\CCl

19
positions, relaxed positions, forces, work
C 2.906 -1.375 -2.815 2.928 -1.384 -2.768 53.7 -24.0 -32.6 -0.1
C 1.991 -0.999 -2.178 1.987 -0.952 -2.147 -76.8 39.7 50.0 1.9
C 0.934 -0.403 -1.368 0.933 -0.404 -1.350 6.3 -1.3 -1.1 0.0
C -0.377 -0.531 -1.643 -0.357 -0.537 -1.675 42.5 -45.1 -78.8 1.8
C 1.445 0.366 -0.156 1.407 0.344 -0.127 -66.2 -34.2 22.9 2.0
O 0.315 0.814 0.689 0.347 0.820 0.676 41.5 18.1 -40.4 1.0
C -0.228 -0.109 1.478 -0.220 -0.115 1.482 43.5 -19.6 -14.1 0.2
C -1.383 0.100 2.031 -1.411 0.076 2.050 -71.7 -15.8 41.6 1.6
C -2.245 1.303 1.771 -2.237 1.281 1.792 -3.4 -19.6 18.3 0.4
Cl -3.570 0.927 0.614 -3.563 0.906 0.622 -0.2 -1.6 -3.2 0.0
H 3.744 -1.750 -3.327 3.738 -1.774 -3.333 6.6 -3.5 -7.0 0.0
H -0.661 -1.087 -2.616 -0.641 -1.076 -2.565 9.2 21.4 43.8 1.3
H -1.120 -0.117 -1.075 -1.135 -0.107 -1.061 -37.5 22.4 30.9 0.6
H 2.056 -0.285 0.439 2.068 -0.302 0.461 11.4 -7.1 7.8 0.2
H 1.969 1.225 -0.403 1.980 1.218 -0.431 21.1 36.3 -13.4 0.2
H 0.388 -0.996 1.618 0.365 -1.013 1.647 -7.4 -0.3 4.2 0.1
H -1.810 -0.706 2.678 -1.798 -0.698 2.694 11.4 20.4 -14.7 0.0
H -2.763 1.652 2.671 -2.734 1.640 2.687 6.7 -3.0 -5.3 0.1
H -1.674 2.086 1.344 -1.656 2.078 1.343 9.1 16.7 -9.1 0.0

Sum of the work: 11.4 kcal/mol. Energy above the relaxed shape: 11.4 kcal/mol